Proton affinities (computed, gas phase, 298.15 K, machine-learned potential, ±0.02 eV):

CS(=O)(=O)CC(=O)C=CCC(N)=O:

ion formed                      atom  proton affinity (eV)
CS(=O)(=O)CC(=O)C=CCC(N)=[OH+]  O     9.504

C=C(COC=CCCl)[N+](=O)[O-]:

ion formed                     atom  proton affinity (eV)
C=C(C[OH+]C=CCCl)[N+](=O)[O-]  O     8.144

C#CCC(=O)c1cccc(Cc2ccccc2)c1:

ion formed                        atom  proton affinity (eV)
C#CCC(=[OH+])c1cccc(Cc2ccccc2)c1  O     9.161

CC(O)(O)C1CO1:

ion formed          atom  proton affinity (eV)
CC(O)(O)C1C[OH+]1   O     8.433
CC(O)([OH2+])C1CO1  O     8.330

CC(C)c1ncc(C(F)(F)F)cn1:

ion formed                   atom  proton affinity (eV)
CC(C)c1ncc(C(F)(F)F)c[nH+]1  N     9.203